## Bond dissociation enthalpies (computed, gas phase, 298.15 K, some bonds left out, ±0.4 kcal/mol)

### CCNCNC(C)=O

| bond | radicals formed | bond dissociation enthalpy (kcal/mol) |
| --- | --- | --- |
| C-N | [CH2]C (ethyl radical) + CC(=O)NC[NH] | 82.8 |
| C-N | CC[NH] + [CH2]NC(C)=O | 78.4 |
| C-N | [CH2]NCC + CC([NH])=O | 90.2 |
| C-N | CCNC[NH] + C[C]=O (acetyl radical) | 95.6 |
| C-C | CCNCN[C]=O + [CH3] (methyl radical) | 87.9 |
| C-H | [CH2]CNCNC(C)=O + [H] (hydrogen atom) | 100.4 |
| C-H | C[CH]NCNC(C)=O + [H] (hydrogen atom) | 91.9 |
| N-H | CC[N]CNC(C)=O + [H] (hydrogen atom) | 94.8 |
| C-H | CCN[CH]NC(C)=O + [H] (hydrogen atom) | 92.5 |
| N-H | CCNC[N]C(C)=O + [H] (hydrogen atom) | 106.6 |
| C-H | [CH2]C(=O)NCNCC + [H] (hydrogen atom) | 98.3 |

### CCNCOC

| bond | radicals formed | bond dissociation enthalpy (kcal/mol) |
| --- | --- | --- |
| C-C | [CH3] (methyl radical) + [CH2]NCOC | 83.8 |
| C-N | [CH2]C (ethyl radical) + COC[NH] | 84.0 |
| C-N | CC[NH] + [CH2]OC | 83.9 |
| C-O | [CH2]NCC + C[O] (methoxy radical) | 82.5 |
| C-O | CCNC[O] + [CH3] (methyl radical) | 83.0 |
| C-H | [CH2]CNCOC + [H] (hydrogen atom) | 101.5 |
| C-H | C[CH]NCOC + [H] (hydrogen atom) | 92.5 |
| N-H | CC[N]COC + [H] (hydrogen atom) | 96.3 |
| C-H | CCN[CH]OC + [H] (hydrogen atom) | 94.2 |
| C-H | [CH2]OCNCC + [H] (hydrogen atom) | 95.4 |

### CCNC[N+](=O)[O-]

| bond | radicals formed | bond dissociation enthalpy (kcal/mol) |
| --- | --- | --- |
| C-C | [CH3] (methyl radical) + [CH2]NC[N+](=O)[O-] | 85.2 |
| C-N | [CH2]C (ethyl radical) + [NH]C[N+](=O)[O-] | 86.1 |
| C-N | CC[NH] + [CH2][N+](=O)[O-] | 87.9 |
| C-H | [CH2]CNC[N+](=O)[O-] + [H] (hydrogen atom) | 102.0 |
| C-H | C[CH]NC[N+](=O)[O-] + [H] (hydrogen atom) | 93.9 |
| N-H | CC[N]C[N+](=O)[O-] + [H] (hydrogen atom) | 101.5 |
| C-H | CCN[CH][N+](=O)[O-] + [H] (hydrogen atom) | 83.9 |
| C-N | [CH2]NCC + O=[N+][O-] | 58.6 |